Reaction enthalpies from bond strengths, computed (isolated molecules, 298.15 K, bond dissociation enthalpies in kJ/mol, ±1.9 kJ/mol):

OCc1conn1 + C → Cc1conn1 + CO: ΔH 14 kJ/mol
  broken: C-C in OCc1conn1 457, C-H in C 438
  formed: C-C in Cc1conn1 479, C-H in CO 402